## Computed conformers (isolated molecules, atoms numbered as in the SMILES, hydrogens last, from a machine-learned potential, ±0.4 kJ/mol)

### O=[N+]([O-])CSCCCl

conformer,shape,energy above the lowest (kJ/mol)
1,O1-N2-C4-S5 -91°; N2-C4-S5-C6 75°; C4-S5-C6-C7 -94°; S5-C6-C7-Cl8 -176°,0.0
2,O1-N2-C4-S5 79°; N2-C4-S5-C6 -79°; C4-S5-C6-C7 -94°; S5-C6-C7-Cl8 68°,0.3
3,O1-N2-C4-S5 86°; N2-C4-S5-C6 -68°; C4-S5-C6-C7 -67°; S5-C6-C7-Cl8 -174°,0.6
4,O1-N2-C4-S5 -84°; N2-C4-S5-C6 73°; C4-S5-C6-C7 -100°; S5-C6-C7-Cl8 -65°,3.0

14
O=[N+]([O-])CSCCCl conformer 1, 0.0 kJ/mol
O -1.504 -0.393 1.405
N -1.894 0.364 0.525
O -2.498 1.406 0.698
C -1.562 -0.022 -0.885
S -0.010 0.672 -1.429
C 1.186 -0.380 -0.562
C 1.626 0.224 0.756
Cl 2.892 -0.805 1.482
H -2.344 0.396 -1.511
H -1.550 -1.107 -0.912
H 0.753 -1.367 -0.414
H 2.038 -0.478 -1.232
H 0.810 0.278 1.468
H 2.056 1.210 0.611

14
O=[N+]([O-])CSCCCl conformer 2, 0.3 kJ/mol
O -1.781 1.644 -0.413
N -0.812 1.930 -1.105
O -0.835 2.622 -2.107
C 0.505 1.354 -0.684
S 0.652 -0.356 -1.189
C -0.339 -1.202 0.068
C 0.457 -1.726 1.243
Cl 1.119 -0.410 2.252
H 1.271 1.920 -1.202
H 0.570 1.462 0.393
H -0.789 -2.052 -0.447
H -1.144 -0.542 0.384
H -0.178 -2.323 1.892
H 1.305 -2.321 0.915

14
O=[N+]([O-])CSCCCl conformer 3, 0.6 kJ/mol
O 1.195 -1.286 -1.344
N 1.756 -0.200 -1.268
O 2.950 -0.002 -1.399
C 0.882 0.972 -0.951
S 0.669 1.163 0.815
C -0.319 -0.293 1.238
C -1.713 -0.246 0.655
Cl -2.664 -1.629 1.263
H -0.053 0.807 -1.475
H 1.395 1.858 -1.309
H 0.202 -1.198 0.934
H -0.364 -0.271 2.326
H -1.700 -0.336 -0.427
H -2.236 0.660 0.943

14
O=[N+]([O-])CSCCCl conformer 4, 3.0 kJ/mol
O 1.315 -0.240 -1.537
N 0.540 -1.187 -1.501
O 0.849 -2.361 -1.584
C -0.908 -0.855 -1.302
S -1.312 -0.640 0.424
C -0.520 0.955 0.769
C 0.821 0.836 1.462
Cl 0.630 0.130 3.089
H -1.095 0.044 -1.882
H -1.476 -1.703 -1.669
H -1.214 1.512 1.397
H -0.398 1.488 -0.173
H 1.262 1.820 1.597
H 1.507 0.202 0.911

### C[C@H](S)[C@@]1(S(C)(=O)=O)SCSC[C@H]1O

conformer,shape,energy above the lowest (kJ/mol)
1,C1-C2-S3-H19 153°; C1-C2-C4-S5 49°; C2-C4-S5-C6 51°; C12-C13-O14-H28 46°; C2 on C4 equatorial; S5 on C4 axial; O14 on C13 axial,0.0
2,C1-C2-S3-H19 -49°; C1-C2-C4-S5 73°; C2-C4-S5-C6 85°; C12-C13-O14-H28 48°; C2 on C4 equatorial; S5 on C4 axial; O14 on C13 axial,5.1
3,C1-C2-S3-H19 -55°; C1-C2-C4-S5 -154°; C2-C4-S5-C6 -83°; C12-C13-O14-H28 49°; C2 on C4 equatorial; S5 on C4 axial; O14 on C13 axial,6.7
4,C1-C2-S3-H19 160°; C1-C2-C4-S5 40°; C2-C4-S5-C6 55°; C12-C13-O14-H28 -173°; hydrogen bond O14-H···O7 2.09 Å,19.0